Tautomers (calculated, gas phase, 298.15 K, ±0.016 eV)

tautomer A	tautomer B	ΔH (A to B) (eV)	ΔG (A to B) (eV)
CCOC(=O)NCF	CCOC(O)=NCF	0.834	0.840